Computed forces (eV/Å, ±0.009) and positions (Å), distorted molecules. Atoms in the order of the SMILES, hydrogens last

**CS(=O)(=O)/C=C(\c1ccc(N)cc1)C1CC1**

Energy above the relaxed shape: 7.575 eV

atom Fx Fy Fz x y z
C1 -6.548 -0.232 -0.385 0.826 -0.255 2.745
S2 3.090 0.589 -0.900 2.151 -0.474 1.809
O3 1.476 -0.722 0.100 3.110 0.265 2.587
O4 0.059 1.255 0.232 2.300 -1.875 1.466
C5 -1.649 0.967 -4.611 2.003 0.602 0.457
C6 0.830 -7.985 8.007 0.967 0.674 -0.539
C7 3.399 -0.068 0.693 -0.240 -0.335 -0.545
C8 -1.216 0.402 1.648 -1.461 0.208 -0.583
C9 -5.126 6.954 -2.206 -2.532 -0.662 -0.359
C10 -4.101 -8.412 1.644 -2.338 -1.903 -0.559
N11 10.871 1.583 -4.495 -3.732 -2.938 -0.487
C12 -5.043 -4.918 -0.609 -1.080 -2.543 -0.400
C13 1.621 6.336 -1.192 -0.039 -1.802 -0.368
C14 0.639 6.598 -4.390 0.963 1.547 -1.500
C15 -9.918 2.510 4.126 0.586 3.026 -1.207
C16 11.218 0.726 -2.490 1.823 2.775 -1.517
H17 0.028 0.320 0.179 0.960 -0.833 3.653
H18 1.024 -0.878 0.410 0.491 0.810 2.832
H19 1.553 0.390 1.135 -0.099 -0.702 2.172
H20 -1.037 -1.279 1.568 2.880 1.253 0.110
H21 0.491 0.529 -0.544 -1.695 1.244 -0.436
H22 3.440 -1.999 0.942 -3.700 -0.104 -0.529
H23 0.029 -2.826 1.473 -3.359 -3.768 -0.229
H24 -6.776 3.613 2.553 -4.461 -2.480 -0.291
H25 0.832 1.887 -0.104 -1.171 -3.690 -0.356
H26 2.655 -1.614 0.378 0.952 -1.993 -0.447
H27 -0.811 -0.884 -1.279 0.730 1.312 -2.485
H28 0.569 -0.675 -2.819 0.309 3.254 -0.055
H29 0.945 -0.577 0.960 -0.142 3.515 -1.921
H30 -0.160 -0.827 2.185 2.125 3.110 -2.598
H31 -2.387 -0.769 -2.210 2.725 2.996 -0.718

**O=C=C(CCc1ccccc1)c1ccc(F)cc1**

Energy above the relaxed shape: 7.703 eV

atom Fx Fy Fz x y z
O1 0.597 -0.823 0.106 -1.864 1.084 2.530
C2 -2.375 2.109 0.473 -0.838 0.675 2.122
C3 4.517 1.070 -3.086 0.292 0.495 1.552
C4 -0.572 -2.358 0.840 1.014 1.755 0.670
C5 -2.694 -1.302 -0.670 1.061 1.415 -0.837
C6 9.042 12.887 3.015 -0.506 1.230 -1.355
C7 -4.729 -13.704 -1.852 -1.000 0.166 -1.584
C8 0.624 -4.936 -0.112 -2.324 0.080 -2.042
C9 -3.407 6.064 0.229 -3.013 1.117 -2.401
C10 6.438 -5.089 2.567 -2.509 2.453 -2.194
C11 -7.165 -4.681 -3.199 -1.127 2.463 -1.590
C12 -13.055 2.875 4.253 0.977 -0.845 1.446
C13 0.909 -4.985 -1.439 0.066 -1.809 1.888
C14 -17.995 6.451 4.836 0.696 -3.297 1.808
C15 14.665 -5.269 -3.795 1.816 -3.307 1.479
F16 0.179 0.951 -0.526 2.395 -4.616 1.556
C17 1.591 -3.044 0.876 2.665 -2.322 1.051
C18 10.286 4.700 -3.568 2.156 -1.136 1.189
H19 0.807 -0.405 0.367 0.401 2.670 0.789
H20 -0.950 0.849 -0.196 2.049 1.729 1.094
H21 -0.222 0.986 0.648 1.567 0.452 -1.124
H22 0.067 -0.197 0.360 1.478 2.235 -1.436
H23 -0.781 1.429 -0.380 -0.455 -0.816 -1.366
H24 0.889 0.592 0.477 -2.849 -0.891 -2.205
H25 0.658 -0.730 -0.723 -4.111 1.134 -2.504
H26 -2.184 3.401 -0.767 -3.005 3.298 -2.331
H27 2.867 5.375 1.156 -0.714 3.314 -1.437
H28 2.460 0.360 -0.156 -1.091 -1.772 2.024
H29 0.450 -1.329 0.221 -0.104 -3.950 2.041
H30 0.301 0.070 -0.397 3.702 -2.554 0.941
H31 -1.218 -1.319 0.442 2.881 -0.266 0.937

**C=CCCC[C@H](Cl)Br**

Energy above the relaxed shape: 4.272 eV

atom Fx Fy Fz x y z
C1 7.288 3.942 4.175 1.812 -0.236 -1.637
C2 -9.818 -1.245 -1.495 0.624 -0.070 -1.742
C3 -0.365 6.164 4.503 -0.314 0.808 -1.118
C4 1.790 -11.841 -3.160 -1.332 0.401 -0.093
C5 5.504 -0.109 -3.998 -0.843 -0.686 1.016
C6 2.242 0.421 -2.310 0.214 -0.069 1.893
Cl7 0.367 -0.922 0.784 0.877 -1.164 3.048
Br8 -0.697 1.718 1.062 -0.482 1.431 2.732
H9 2.944 -3.739 -2.945 2.407 -0.778 -2.171
H10 0.667 0.162 0.515 2.319 0.507 -1.049
H11 -1.068 -0.778 -1.132 0.153 -0.812 -2.323
H12 -0.062 -1.350 -2.050 0.209 1.633 -0.393
H13 0.671 -0.269 -0.924 -0.944 1.467 -1.723
H14 0.782 3.036 1.500 -1.957 -0.593 -0.744
H15 -3.484 4.008 1.713 -2.011 0.881 0.408
H16 -3.083 -1.210 1.841 -1.546 -1.071 1.616
H17 -1.956 2.803 0.944 -0.217 -1.688 0.529
H18 -1.724 -0.791 0.974 1.122 0.323 1.276

**O[C@@H]1CC[C@H](C2CCC2)CC1**

Energy above the relaxed shape: 5.222 eV

atom Fx Fy Fz x y z
O1 -0.745 -0.653 -2.973 -1.695 0.411 2.870
C2 -3.382 -0.251 2.492 -1.381 1.489 1.918
C3 -5.728 0.978 2.921 -2.032 1.123 0.624
C4 2.018 -5.285 -3.313 -1.485 -0.025 0.059
C5 1.463 -3.677 -6.096 -0.013 0.258 -0.135
C6 -1.974 2.313 2.361 0.793 -1.105 -0.935
C7 5.459 9.067 -0.636 0.280 -1.530 -2.308
C8 3.421 -1.396 1.755 1.735 -1.756 -2.650
C9 -6.709 -9.352 0.462 2.342 -0.871 -1.414
C10 4.837 3.482 2.053 0.624 0.445 1.095
C11 0.095 -1.071 5.807 0.052 1.678 1.738
H12 0.947 0.867 1.738 -1.394 0.554 3.730
H13 0.937 -0.218 -0.660 -1.944 2.356 2.361
H14 0.016 0.855 -0.920 -1.981 1.974 -0.001
H15 2.187 1.019 -0.228 -3.190 0.880 0.822
H16 0.091 0.525 0.938 -1.894 -0.294 -0.961
H17 0.153 2.159 -0.487 -1.602 -1.046 0.629
H18 -0.707 -0.494 1.038 0.223 1.061 -0.906
H19 0.785 -0.328 0.293 0.569 -1.893 -0.220
H20 -0.615 -3.166 0.962 0.148 -0.370 -2.835
H21 -4.015 -3.561 -1.013 -0.430 -2.156 -2.509
H22 -0.662 0.199 -1.991 2.353 -1.450 -3.452
H23 -0.402 0.743 -0.085 2.062 -2.809 -2.443
H24 1.689 -0.905 0.933 2.947 -1.339 -0.722
H25 1.427 8.436 -1.458 2.457 0.045 -1.492
H26 -1.138 -0.403 -0.804 1.746 0.689 1.069
H27 -0.847 -1.441 1.261 0.670 -0.391 1.713
H28 0.148 0.029 -3.106 0.361 1.791 2.936
H29 1.251 1.531 -1.243 0.083 2.608 1.277

**COC1=CC(=O)OC1=O**

Energy above the relaxed shape: 2.621 eV

atom Fx Fy Fz x y z
C1 -0.015 -0.018 -0.005 -2.076 0.454 0.394
O2 0.029 -0.092 -0.035 -0.801 1.082 0.526
C3 0.368 1.117 0.424 0.214 0.347 0.123
C4 0.262 -0.111 -0.085 0.310 -0.888 -0.396
C5 -0.489 -0.506 -0.150 1.734 -1.138 -0.644
O6 0.065 0.196 0.070 2.278 -2.096 -1.094
O7 -0.268 1.772 0.769 2.464 -0.010 -0.252
C8 2.697 6.336 2.353 1.591 0.931 0.228
O9 -2.654 -8.733 -3.360 2.017 2.317 0.760
H10 0.008 0.006 0.004 -2.804 1.170 0.753
H11 -0.005 -0.007 0.009 -2.110 -0.452 0.998
H12 -0.010 0.000 -0.017 -2.267 0.213 -0.650
H13 0.013 0.041 0.022 -0.451 -1.612 -0.623

**C#CC[C@H](C(N)=O)c1ccccc1**

Energy above the relaxed shape: 0.376 eV

atom Fx Fy Fz x y z
C1 -1.152 0.525 -0.819 -2.151 2.824 -0.411
C2 0.954 -0.055 0.922 -1.188 2.463 0.194
C3 -0.219 -1.345 -1.202 -0.041 2.023 0.980
C4 1.418 1.054 0.106 -0.125 0.476 1.173
C5 0.605 0.913 0.679 1.022 0.048 2.097
N6 0.502 -1.731 0.569 1.036 -1.255 2.398
O7 -0.576 -0.042 -0.554 1.841 0.813 2.595
C8 0.395 -0.847 -1.328 -0.028 -0.260 -0.113
C9 -1.181 0.842 1.593 -1.126 -0.979 -0.605
C10 0.900 -0.893 -2.161 -1.079 -1.654 -1.783
C11 -1.824 0.908 2.917 0.129 -1.669 -2.566
C12 -1.391 0.272 1.184 1.231 -1.002 -2.083
C13 -1.038 0.049 0.517 1.160 -0.306 -0.875
H14 0.116 -0.145 0.088 -2.978 3.201 -0.967
H15 0.119 -0.165 -0.063 0.876 2.294 0.463
H16 -0.173 0.715 1.161 0.019 2.466 1.931
H17 -0.515 -0.104 0.225 -1.048 0.235 1.665
H18 -0.283 0.780 -0.163 1.810 -1.678 2.907
H19 -0.496 -0.031 -0.429 0.530 -1.927 1.867
H20 0.956 -0.122 -0.576 -2.083 -0.936 -0.025
H21 0.449 0.268 0.230 -1.962 -2.185 -2.162
H22 0.097 -1.122 -1.992 0.152 -2.189 -3.448
H23 1.742 0.033 -0.979 2.111 -1.014 -2.621
H24 0.594 0.242 0.075 2.007 0.221 -0.495

**C=C[C@H](N/C=C\F)SC**

Energy above the relaxed shape: 7.358 eV

atom Fx Fy Fz x y z
C1 8.985 -32.240 10.196 -1.076 2.256 -0.852
C2 -0.117 10.594 -0.723 -0.104 1.741 0.119
C3 -1.608 -2.686 -1.283 0.775 0.667 0.530
N4 -1.573 2.570 -3.458 0.487 -0.349 -0.467
C5 3.569 -5.947 -0.128 1.060 -1.515 -0.354
C6 -1.320 -0.173 4.007 1.660 -2.209 -1.444
F7 0.015 0.470 -0.342 1.513 -1.816 -2.710
S8 -2.560 -0.644 0.092 0.247 0.068 2.138
C9 -0.245 0.652 -0.027 -1.642 -0.238 1.729
H10 -5.753 22.666 -7.857 -1.254 2.982 -1.122
H11 -0.651 4.326 -0.108 -1.313 1.017 -1.280
H12 -0.829 -2.213 -0.607 0.332 2.757 0.631
H13 -0.351 1.335 -0.439 1.866 0.711 0.698
H14 0.405 -0.657 3.363 0.424 -0.010 -1.534
H15 -0.079 1.390 -3.347 1.136 -2.010 0.779
H16 -0.261 0.768 -0.383 2.053 -3.228 -1.296
H17 1.266 0.090 0.378 -1.938 -0.971 0.945
H18 0.824 -1.671 1.818 -2.103 0.746 1.270
H19 0.280 1.372 -1.151 -2.041 -0.696 2.695

**C=CCC(=C)CO/C=C\C(F)(F)F**

Energy above the relaxed shape: 1.633 eV

atom Fx Fy Fz x y z
C1 3.748 3.290 1.017 2.555 2.010 -0.744
C2 -0.327 -6.164 -5.492 1.979 1.216 -1.521
C3 -1.543 0.193 1.804 0.672 0.550 -1.309
C4 3.880 1.018 -1.137 0.608 -0.965 -0.909
C5 -2.427 1.928 -0.135 1.738 -1.715 -0.693
C6 -0.397 -2.290 1.221 -0.697 -1.564 -0.919
O7 -1.440 0.441 -2.862 -1.554 -0.869 -0.034
C8 1.849 0.835 8.628 -1.289 -0.992 1.186
C9 -0.245 -1.092 -3.119 -1.731 -0.143 2.239
C10 1.722 -2.957 -1.217 -2.650 1.036 1.916
F11 -0.716 1.811 1.577 -2.926 1.638 3.014
F12 -0.540 0.406 0.207 -2.021 1.859 1.050
F13 0.030 0.341 -0.087 -3.802 0.650 1.338
H14 -0.116 -0.229 0.025 3.538 2.423 -0.962
H15 -1.310 0.934 2.325 2.075 2.448 0.038
H16 -1.237 1.330 1.851 2.587 0.729 -2.430
H17 0.137 -0.228 0.088 0.002 0.724 -2.163
H18 0.133 -0.618 -0.805 0.197 1.118 -0.451
H19 1.006 0.262 -0.140 2.669 -1.221 -0.669
H20 -0.039 -0.924 0.197 1.672 -2.736 -0.435
H21 -0.458 0.061 -1.468 -1.210 -1.520 -1.831
H22 -0.321 1.093 -0.314 -0.603 -2.649 -0.599
H23 -1.505 0.751 -1.514 -0.482 -1.718 1.616
H24 0.116 -0.190 -0.652 -1.519 -0.307 3.297